Heats of reaction, calculated (isolated molecules, 298.15 K, machine-learned potential, ±0.7 kcal/mol):

| reaction | reaction enthalpy (kcal/mol) | Gibbs energy of reaction (kcal/mol) |
| --- | --- | --- |
| O=C(O)C1CCN(F)CC1 → FN1CCCCC1 + O=C=O (carbon dioxide) | -6.2 | -16.7 |
| O=C(O)C1CCN(F)CC1 + C (methane) → CC1CCN(F)CC1 + O=CO (formic acid) | 8.1 | 6.3 |
| O=C(O)C1CCN(F)CC1 + ClCl (chlorine) → O=C(O)C1CCN(F)C(Cl)C1 + Cl (hydrogen chloride) | -28.6 | -27.7 |
| O=C(O)C1CCN(F)CC1 + ClCl (chlorine) → O=C(O)C1CCN(F)CC1Cl + Cl (hydrogen chloride) | -28.9 | -28.4 |
| O=C(O)C1CCN(F)CC1 + CO (methanol) → COC(=O)C1CCN(F)CC1 + O (water) | -4.8 | -3.3 |
| O=C(O)C1CCN(F)CC1 + CN (methylamine) → CNC(=O)C1CCN(F)CC1 + O (water) | -6.4 | -5.9 |